# Proton affinities of COC(=O)C(=O)C1CCC(P(C)C)CC1N(C)c1ccncn1 (calculated, gas phase, 298.15 K, from a machine-learned potential, ±3 kJ/mol)

ion formed,atom,proton affinity (kJ/mol)
COC(=O)C(=O)C1CCC(P(C)C)CC1N(C)c1cc[nH+]cn1,N,993
COC(=O)C(=O)C1CCC(P(C)C)CC1N(C)c1ccnc[nH+]1,N,974
COC(=O)C(=O)C1CCC([PH+](C)C)CC1N(C)c1ccncn1,P,964
COC(=O)C(=O)C1CCC(P(C)C)CC1[NH+](C)c1ccncn1,N,934